Computed bonds broken and formed (isolated molecules, 298.15 K, bond dissociation enthalpies in kJ/mol, machine-learned potential, ±2 kJ/mol):

NC(=O)COC(=O)CF + water (O) -> O=C(O)COC(=O)CF + ammonia (N); broken C-N in NC(=O)COC(=O)CF 422, O-H in water (O) 496; formed C-O in O=C(O)COC(=O)CF 458, N-H in ammonia (N) 449; ΔH 918 - 907 = 11 kJ/mol